Table of single atoms of C and O, C11O11, computed

Start (Å):
O -2.68 -1.79 0.09
C -1.38 -1.82 0.04
O -0.13 -1.84 -0.07
C 1.15 -1.82 -0.08
O 2.55 -1.88 0.03
C 2.67 -0.83 0.02
O 2.66 0.55 -0.03
C 2.84 1.79 0.00
O 1.36 1.68 0.06
C 0.17 1.83 0.04
O -1.10 1.90 -0.05
C -2.52 1.79 -0.12
O -2.66 0.69 -0.11
C -2.65 -0.48 -0.02
O -2.65 -1.69 -1.28
C -2.72 -1.81 -2.71
O -2.66 1.89 -1.36
C -2.67 1.69 -2.66
O 2.70 -1.71 -1.36
C 2.62 -1.84 -2.75
O 2.63 1.94 -1.42
C 2.70 1.77 -2.66

Relaxed: C2O, CO2 and 8 CO (carbon monoxide)
Energy released: 73.6 eV, ±2%

---

Tree of single atoms of C, Cl and Mg, C2Cl4Mg6

Start (Å):
C (0.12, -0.05, 0.13); Cl (0.01, 2.09, -0.02); Mg (-0.05, 4.27, -0.13); Mg (-0.05, 6.45, -0.02); Cl (0.06, 8.56, 0.10); Cl (-0.05, 10.74, 0.01); C (-4.48, 4.56, -0.09); Mg (-2.29, 3.70, -0.09); Mg (2.35, 3.80, 0.02); Mg (4.50, 4.64, -0.12); Mg (-3.12, 8.44, 0.02); Cl (3.06, 8.50, 0.00)

Relaxed: C2Cl4Mg6
Energy released: 563 kcal/mol, ±2%

Relaxed positions (Å):
C 1.47 4.57 0.09
Cl -0.45 1.70 -0.46
Mg -0.39 4.14 -0.94
Mg 0.21 6.08 0.79
Cl 0.01 8.53 1.03
Cl -4.21 7.96 0.12
C -1.51 5.81 -0.48
Mg -3.47 5.64 -0.14
Mg 1.36 2.67 0.70
Mg 3.39 5.08 -0.17
Mg -1.85 7.82 -0.21
Cl 5.48 5.69 -0.53

---

Tree of single atoms of Ca and F, Ca9F2

Start (Å):
Ca -0.07 -0.06 -0.02
Ca 0.06 4.72 -0.02
Ca -0.04 7.10 0.08
Ca 0.02 9.51 0.04
F 0.03 11.85 -0.09
Ca -5.14 5.04 0.05
Ca -2.63 4.16 0.01
Ca 2.46 4.15 0.06
F 4.97 5.05 -0.10
Ca -3.43 9.34 -0.02
Ca 3.35 9.26 0.06

Relaxed: Ca9F2
Energy released: 1370 kJ/mol, ±2%

Relaxed positions (Å):
Ca (-1.26, 6.38, 1.32); Ca (0.67, 3.56, -0.30); Ca (-0.49, 6.63, -2.18); Ca (-0.46, 10.01, 0.01); F (-0.12, 11.95, 0.22); Ca (-4.93, 5.64, 2.04); Ca (-3.15, 4.02, -0.86); Ca (4.55, 3.91, 0.11); F (6.33, 3.09, 0.16); Ca (-3.81, 7.88, -0.76); Ca (2.24, 7.02, 0.30)

Heated to 2200 K, 1.5 ps at each temperature: Ca7F2 and 2 Ca